# Tautomers, calculated (gas phase, 298.15 K, ±2 kJ/mol)

tautomer A                      tautomer B                      ΔH (A to B) (kJ/mol)  ΔG (A to B) (kJ/mol)  B at equilibrium (%)
NCC1CC(=O)N(N)C1                NCC1C=C(O)N(N)C1                98                    102                   <1
C=CCCOC(=S)Cc1ccc(C(F)(F)F)cc1  C=CCCOC(S)=Cc1ccc(C(F)(F)F)cc1  56                    52                    <1